**Computed isomers of C5H9NO2S (gas phase, 298.15 K, machine-learned potential, ±0.19 kcal/mol)**

isomer	ΔH relative to the lowest isomer listed (kcal/mol)
CC(=O)[C@H]1C[N@]1[S@@](C)=O	0.0
CC(=O)[C@H]1C[N@]1[S@](C)=O	0.3
CC(=O)[C@H]1C[N@@]1[S@](C)=O	3.7
CC(=O)[C@H]1C[N@@]1[S@@](C)=O	4.5